Conformers (calculated, isolated molecules, atoms numbered as in the SMILES, hydrogens last, from a machine-learned potential, ±0.1 kcal/mol):

**O=C(O)[C@H]1C=C[C@@H](c2cccs2)C=C1**

conformer: shape | ΔE (kcal/mol)
1: O1-C2-O3-H15 -2°; O1-C2-C4-C5 -20°; C6-C7-C8-C9 47° | 0.00
2: O1-C2-O3-H15 1°; O1-C2-C4-C5 -122°; C6-C7-C8-C9 -117° | 0.18
3: O1-C2-O3-H15 1°; O1-C2-C4-C5 142°; C6-C7-C8-C9 50° | 0.78
4: O1-C2-O3-H15 -178°; O1-C2-C4-C5 145°; C6-C7-C8-C9 91° | 2.30

**O=C(O)[C@H]1C=C[C@H](c2cccs2)C=C1**

1: O1-C2-O3-H15 1°; O1-C2-C4-C5 -123°; C6-C7-C8-C9 118° | 0.00
2: O1-C2-O3-H15 1°; O1-C2-C4-C5 -121°; C6-C7-C8-C9 -64° | 0.60
3: O1-C2-O3-H15 -180°; O1-C2-C4-C5 118°; C6-C7-C8-C9 117° | 3.07
4: O1-C2-O3-H15 -180°; O1-C2-C4-C5 118°; C6-C7-C8-C9 -63° | 3.60
5: O1-C2-O3-H15 179°; O1-C2-C4-C5 -10°; C6-C7-C8-C9 116° | 5.48